**Geometry and vibrations (calculated, gas phase, Å, at the energy minimum)**

C#CCC[C@@H](C#N)CF, C7H8FN:

Frequencies (harmonic, cm-1): 42, 88, 98, 133, 174, 232, 272, 314, 343, 418, 542, 572, 649, 661, 684, 761, 855, 888, 958, 995, 1042, 1085, 1129, 1148, 1212, 1240, 1289, 1317, 1360, 1387, 1389, 1427, 1487, 1495, 1519, 2175, 2294, 3048, 3052, 3060, 3068, 3098, 3120, 3128, 3460
Zero-point energy: 351 kJ/mol
Entropy at 298.15 K (vibrations below 60 cm^-1 counted as 60): 406.1 J/(mol K)
Rotational constants (GHz): 2.447, 0.986, 0.849

17
C7H8FN
N -1.10 0.76 -2.65
H 0.96 -1.01 0.89
H 1.33 1.46 -0.87
C -1.32 -1.79 -0.29
H -2.38 -1.74 -0.54
H -0.10 2.87 2.85
H -1.17 0.20 0.43
C -0.93 0.24 -1.63
H 2.52 0.82 0.25
C 0.86 1.70 1.16
C 0.34 2.31 2.06
C 0.82 -0.47 -0.04
H 1.32 -1.03 -0.83
C 1.45 0.92 0.07
F -0.71 -2.62 -1.20
H -1.19 -2.22 0.70
C -0.68 -0.41 -0.34

CC(C)CCCCN(C)C, C9H21N:

Frequencies (harmonic, cm-1): 42, 61, 63, 104, 136, 213, 232, 250, 264, 285, 293, 342, 362, 387, 395, 427, 433, 483, 583, 719, 800, 825, 854, 924, 931, 941, 973, 992, 1016, 1045, 1068, 1076, 1116, 1124, 1143, 1144, 1191, 1198, 1210, 1238, 1278, 1307, 1315, 1323, 1344, 1369, 1384, 1391, 1405, 1407, 1420, 1421, 1441, 1470, 1481, 1490, 1490, 1495, 1500, 1502, 1503, 1511, 1512, 1515, 1519, 1520, 2908, 2929, 2936, 3010, 3019, 3024, 3027, 3035, 3042, 3055, 3060, 3071, 3075, 3083, 3086, 3095, 3100, 3107, 3112, 3119, 3129
Zero-point energy: 767 kJ/mol
Entropy at 298.15 K (vibrations below 60 cm^-1 counted as 60): 462.8 J/(mol K)
Rotational constants (GHz): 2.358, 0.609, 0.543

31
C9H21N
H -2.13 -0.33 -1.52
H 1.23 0.76 -0.01
H -1.22 0.38 -3.76
H 0.50 -1.75 1.56
H 0.02 1.34 -2.91
C 0.09 0.45 3.25
H -0.27 -2.70 -1.93
N -0.15 -0.62 -2.21
C 0.99 2.46 2.07
H 1.97 2.32 2.52
H 1.13 -1.65 -0.07
C -0.94 -1.10 0.10
H -1.28 -2.12 -0.08
H -0.48 -0.48 3.17
H 0.41 3.12 2.71
C 1.09 0.23 0.94
H 1.06 0.21 3.71
C -1.09 -0.26 -1.16
H -1.43 -2.06 -3.11
H -0.91 0.79 -0.91
H -0.69 1.30 1.46
H 1.13 2.95 1.10
H -0.45 1.11 3.93
H -1.62 -0.69 0.86
C 0.49 -1.14 0.65
H 0.29 -2.18 -3.52
H 2.09 0.09 1.36
C -0.41 -1.95 -2.72
C -0.22 0.34 -3.29
H 0.50 0.08 -4.06
C 0.29 1.11 1.90

CC(C)C[C@@H](CN)C(C)(C)C, C10H23N:

Frequencies (harmonic, cm-1): 54, 65, 81, 124, 164, 207, 222, 236, 240, 246, 263, 280, 293, 313, 344, 365, 372, 384, 415, 425, 496, 501, 537, 753, 823, 841, 863, 924, 931, 938, 948, 950, 958, 975, 995, 1006, 1043, 1048, 1093, 1115, 1141, 1154, 1194, 1203, 1230, 1263, 1271, 1299, 1312, 1330, 1354, 1360, 1382, 1399, 1401, 1406, 1406, 1422, 1426, 1430, 1481, 1488, 1491, 1492, 1493, 1500, 1509, 1513, 1514, 1516, 1523, 1527, 1657, 2988, 3013, 3022, 3024, 3025, 3026, 3030, 3032, 3038, 3065, 3070, 3094, 3095, 3098, 3102, 3103, 3106, 3109, 3109, 3113, 3116, 3499, 3586
Zero-point energy: 840 kJ/mol
Entropy at 298.15 K (vibrations below 60 cm^-1 counted as 60): 486.1 J/(mol K)
Rotational constants (GHz): 1.257, 0.764, 0.587

34
C10H23N
H 0.22 -2.80 -1.19
H -0.11 -1.20 0.53
H -1.28 -2.34 -2.00
N -2.46 -0.54 1.36
H -0.05 0.73 3.26
C 1.67 2.27 1.76
H -0.48 1.31 -2.32
H 0.24 -2.33 -2.89
C -0.04 0.95 0.50
H 2.51 2.25 2.46
C -0.21 -2.12 -1.92
H 1.82 0.59 -1.35
H -3.47 -0.52 1.42
H -1.69 0.06 -2.64
H -2.17 -1.42 1.77
H 1.95 0.30 1.00
C 0.04 -0.66 -1.53
H 0.20 1.65 -0.30
H 1.93 -0.67 -2.57
C -0.50 -0.39 -0.10
C 0.76 0.18 2.77
C 1.55 -0.44 -1.57
C -0.62 0.25 -2.56
H 1.61 0.14 3.46
H 0.88 2.89 2.20
H 2.01 2.77 0.84
H 2.06 -1.09 -0.86
C -2.03 -0.47 -0.03
C 1.15 0.87 1.47
H -0.18 0.08 -3.55
H -0.87 1.39 1.06
H 0.41 -0.84 2.61
H -2.46 0.44 -0.46
H -2.39 -1.31 -0.63

CS(=O)(=O)c1cnc(-c2ccccc2)cn1, C11H10N2O2S:

Frequencies (harmonic, cm-1): 34, 42, 62, 93, 129, 177, 203, 211, 228, 307, 343, 364, 404, 411, 412, 460, 478, 521, 553, 583, 623, 642, 684, 706, 763, 773, 812, 826, 861, 934, 950, 973, 975, 980, 995, 1012, 1016, 1034, 1046, 1068, 1104, 1154, 1175, 1197, 1201, 1216, 1286, 1320, 1330, 1348, 1351, 1367, 1383, 1456, 1465, 1481, 1493, 1539, 1566, 1604, 1632, 1652, 3064, 3170, 3183, 3185, 3189, 3196, 3201, 3209, 3212, 3215
Zero-point energy: 513 kJ/mol
Entropy at 298.15 K (vibrations below 60 cm^-1 counted as 60): 489.1 J/(mol K)
Rotational constants (GHz): 1.808, 0.204, 0.192

26
C11H10N2O2S
H 0.81 -2.64 -4.21
C -0.09 0.81 -2.72
C 0.58 1.09 4.55
C 0.56 -1.67 -3.80
C 0.06 -0.29 -1.88
H 0.39 1.26 5.61
H -0.04 1.53 -4.74
H 0.70 2.04 4.02
C -0.12 -0.17 -0.42
C 0.09 0.67 -4.10
C 0.10 1.05 0.25
C 0.38 -1.54 -2.43
O -0.93 -1.04 4.48
C 0.42 -0.57 -4.63
N -0.10 1.20 1.55
H 0.55 -0.67 -5.70
H -0.93 -2.00 2.14
O -1.97 1.18 4.06
C -0.66 -1.13 1.58
C -0.50 0.10 2.20
S -0.86 0.29 3.93
N -0.48 -1.26 0.26
H 0.46 1.92 -0.29
H -0.37 1.77 -2.32
H 1.44 0.44 4.41
H 0.48 -2.39 -1.77

COC(=O)[C@@H]1CS[C@]2(Cl)CCC[C@@H]2C1, C10H15ClO2S:

Frequencies (harmonic, cm-1): 32, 64, 74, 100, 127, 157, 177, 185, 231, 244, 281, 328, 337, 356, 392, 423, 456, 517, 567, 583, 641, 655, 713, 763, 792, 822, 845, 872, 886, 906, 931, 940, 992, 1027, 1045, 1057, 1069, 1114, 1134, 1147, 1185, 1187, 1214, 1218, 1232, 1251, 1258, 1273, 1290, 1312, 1321, 1333, 1341, 1352, 1382, 1394, 1404, 1464, 1478, 1486, 1490, 1496, 1496, 1507, 1517, 1788, 3006, 3022, 3052, 3063, 3065, 3067, 3073, 3085, 3105, 3107, 3123, 3141, 3149, 3150, 3181
Zero-point energy: 634 kJ/mol
Entropy at 298.15 K (vibrations below 60 cm^-1 counted as 60): 492.1 J/(mol K)
Rotational constants (GHz): 0.951, 0.412, 0.379

29
C10H15ClO2S
C -1.17 -1.28 0.04
C -0.36 0.77 -1.33
H -2.01 -1.99 0.03
C 0.08 1.78 -0.27
H -0.60 2.63 -0.24
H 2.97 0.93 -1.76
C -0.46 -1.14 3.66
C -1.50 -0.18 -0.97
C -1.17 -0.78 1.47
H 0.08 1.34 0.72
C 0.96 0.10 -1.73
H -0.05 -0.13 3.76
H 1.79 1.75 -2.78
O -0.44 -1.55 2.29
O -1.81 0.17 1.86
C 0.07 -2.07 -0.34
H -0.68 1.32 -2.22
H -0.08 -2.56 -1.30
H 0.16 -1.85 4.19
H 2.19 2.08 0.19
S 1.55 -1.04 -0.46
H -2.34 0.40 -0.60
Cl 0.79 -0.74 -3.32
C 1.52 2.20 -0.66
H -1.82 -0.68 -1.89
H 1.57 3.24 -0.98
H -1.47 -1.15 4.05
C 1.94 1.27 -1.82
H 0.30 -2.83 0.40

COC(=O)[C@@H]1CS[C@]2(Cl)CCC[C@H]2C1, C10H15ClO2S:

Frequencies (harmonic, cm-1): 44, 74, 86, 127, 138, 159, 176, 205, 239, 249, 284, 329, 355, 362, 378, 436, 471, 497, 540, 590, 617, 651, 700, 759, 789, 822, 868, 876, 893, 916, 930, 974, 996, 1024, 1037, 1059, 1074, 1115, 1124, 1168, 1181, 1186, 1203, 1217, 1222, 1235, 1242, 1270, 1279, 1297, 1328, 1332, 1338, 1350, 1369, 1387, 1417, 1464, 1479, 1486, 1488, 1495, 1497, 1508, 1516, 1790, 3025, 3041, 3052, 3056, 3063, 3066, 3072, 3077, 3105, 3107, 3122, 3133, 3142, 3149, 3179
Zero-point energy: 635 kJ/mol
Entropy at 298.15 K (vibrations below 60 cm^-1 counted as 60): 485.7 J/(mol K)
Rotational constants (GHz): 1.023, 0.389, 0.355

29
C10H15ClO2S
H -2.48 1.18 -0.56
O -2.47 -1.25 -1.61
C -1.54 0.62 -0.50
H -0.55 2.00 -1.82
C -1.96 -0.84 -0.44
H -0.71 2.11 0.79
Cl 1.79 2.47 -0.39
O -1.88 -1.55 0.53
H -1.29 0.62 -2.65
H 3.65 0.38 -0.40
C 2.86 0.35 1.68
C 1.41 0.71 2.11
H 3.24 -0.51 2.23
C 2.79 0.03 0.16
H 1.08 0.14 2.98
H 3.53 1.18 1.85
C -0.81 1.03 0.78
S 0.85 0.07 -1.84
C -2.88 -2.62 -1.63
H -3.26 -2.80 -2.63
H 0.42 -0.70 0.85
C 0.56 0.38 0.89
C 1.49 0.68 -0.29
H -2.04 -3.27 -1.42
H 2.69 -1.05 0.00
H -1.41 0.74 1.65
H -3.66 -2.79 -0.89
H 1.34 1.77 2.35
C -0.75 0.93 -1.76